Bond dissociation enthalpies (computed, isolated molecules, 298.15 K, from a machine-learned potential, ±0.6 kcal/mol)

**C=CCC(F)Cc1ccc(N)cc1**

| bond | radicals formed | bond dissociation enthalpy (kcal/mol) |
| --- | --- | --- |
| C-C | [CH2]C=C + Nc1ccc(C[CH]F)cc1 | 77.6 |
| C-C | C=CC[CH]F + [CH2]c1ccc(N)cc1 | 79.4 |
| C-H | C=C[CH]C(F)Cc1ccc(N)cc1 + [H] | 88.2 |
| C-H | C=CCC(F)[CH]c1ccc(N)cc1 + [H] | 88.8 |
| N-H | C=CCC(F)Cc1ccc([NH])cc1 + [H] | 90.3 |
| C-H | C=CC[C](F)Cc1ccc(N)cc1 + [H] | 98.1 |
| C-C | [CH]=C + [CH2]C(F)Cc1ccc(N)cc1 | 101.6 |
| C-N | C=CCC(F)Cc1cc[c]cc1 + [NH2] | 103.9 |
| C-C | [CH2]C(F)CC=C + Nc1cc[c]cc1 | 105.5 |
| C-H | C=[C]CC(F)Cc1ccc(N)cc1 + [H] | 107.8 |
| C-H | [CH]=CCC(F)Cc1ccc(N)cc1 + [H] | 111.3 |
| C-H | C=CCC(F)Cc1[c]cc(N)cc1 + [H] | 111.9 |
| C-H | C=CCC(F)Cc1c[c]c(N)cc1 + [H] | 112.8 |
| C-F | C=CC[CH]Cc1ccc(N)cc1 + [F] | 115.3 |

**CC(=O)Nc1cscc1C(C)(C)C**

| bond | radicals formed | bond dissociation enthalpy (kcal/mol) |
| --- | --- | --- |
| C-C | C[C](C)c1cscc1NC(C)=O + [CH3] | 77.1 |
| C-N | C[C]=O + CC(C)(C)c1cscc1[NH] | 79.1 |
| C-C | [CH3] + CC(C)(C)c1cscc1N[C]=O | 88.3 |
| N-H | CC(=O)[N]c1cscc1C(C)(C)C + [H] | 91.3 |
| C-H | [CH2]C(=O)Nc1cscc1C(C)(C)C + [H] | 97.6 |
| C-H | [CH2]C(C)(C)c1cscc1NC(C)=O + [H] | 99.3 |
| C-C | CC(=O)Nc1[c]csc1 + C[C](C)C | 100.1 |
| C-N | CC([NH])=O + CC(C)(C)c1[c]csc1 | 108.7 |
| C-H | CC(=O)Nc1cs[c]c1C(C)(C)C + [H] | 116.6 |
| C-H | CC(=O)Nc1[c]scc1C(C)(C)C + [H] | 117.5 |

**CC(N)(O)CC(=O)O**

| bond | radicals formed | bond dissociation enthalpy (kcal/mol) |
| --- | --- | --- |
| C-C | C[C](N)O + [CH2]C(=O)O | 85.0 |
| C-C | [CH3] + N[C](O)CC(=O)O | 86.5 |
| C-N | C[C](O)CC(=O)O + [NH2] | 88.3 |
| C-O | C[C](N)CC(=O)O + [OH] | 96.1 |
| C-C | [CH2]C(C)(N)O + O=[C]O | 96.4 |
| C-H | CC(N)(O)[CH]C(=O)O + [H] | 96.9 |
| N-H | CC([NH])(O)CC(=O)O + [H] | 103.7 |
| C-H | [CH2]C(N)(O)CC(=O)O + [H] | 103.8 |
| O-H | CC(N)([O])CC(=O)O + [H] | 109.4 |
| C-O | CC(N)(O)C[C]=O + [OH] | 110.6 |
| O-H | CC(N)(O)CC([O])=O + [H] | 111.6 |